A relaxed molecule: calculated positions (Å); atoms in the order of the SMILES, hydrogens last

{"atoms": ["C", "S", "O", "O", "C", "C", "C", "C", "C", "C", "C", "C", "C", "Cl", "C", "C", "C", "H", "H", "H", "H", "H", "H", "H", "H", "H", "H", "H"],
 "positions": [[0.145, -4.118, 0.553], [1.438, -3.212, -0.239], [1.129, -3.147, -1.637], [2.688, -3.749, 0.214], [1.266, -1.588, 0.434], [1.942, -1.261, 1.604], [1.778, 0.015, 2.13], [0.956, 0.936, 1.49], [0.281, 0.608, 0.31], [-0.587, 1.592, -0.37], [-0.632, 1.663, -1.764], [-1.451, 2.581, -2.407], [-2.238, 3.437, -1.648], [-3.268, 4.578, -2.441], [-2.211, 3.39, -0.26], [-1.386, 2.468, 0.369], [0.446, -0.675, -0.216], [-0.811, -3.67, 0.296], [0.208, -5.132, 0.163], [0.312, -4.11, 1.627], [2.594, -1.987, 2.069], [2.302, 0.299, 3.03], [0.858, 1.933, 1.895], [-0.006, 1.01, -2.356], [-1.478, 2.639, -3.485], [-2.836, 4.058, 0.313], [-1.384, 2.414, 1.45], [-0.058, -0.971, -1.126]]}

Bonds of each atom but hydrogen, with their lengths:
C1: S2 1.766, H18 1.087, H19 1.088, H20 1.087
S2: C1 1.766, O3 1.433, O4 1.434, C5 1.766
O3: S2 1.433
O4: S2 1.434
C5: S2 1.766, C6 1.390, C17 1.389
C6: C5 1.390, C7 1.390, H21 1.081
C7: C6 1.390, C8 1.391, H22 1.079
C8: C7 1.391, C9 1.398, H23 1.081
C9: C8 1.398, C10 1.478, C17 1.396
C10: C9 1.478, C11 1.397, C16 1.397
C11: C10 1.397, C12 1.388, H24 1.081
C12: C11 1.388, C13 1.389, H25 1.080
C13: C12 1.389, Cl14 1.730, C15 1.389
Cl14: C13 1.730
C15: C13 1.389, C16 1.388, H26 1.079
C16: C10 1.397, C15 1.388, H27 1.082
C17: C5 1.389, C9 1.396, H28 1.082

Double bonds: S2=O3, S2=O4
Aromatic bonds: C5:C6, C5:C17, C6:C7, C7:C8, C8:C9, C9:C17, C10:C11, C10:C16, C11:C12, C12:C13, C13:C15, C15:C16

SMILES: CS(=O)(=O)c1cccc(-c2ccc(Cl)cc2)c1